Reaction thermochemistry (calculated, gas phase, 298.15 K, ±2 kJ/mol)

{"reaction": "CSc1cocn1 + hydrogen peroxide (OO) = CS(=O)c1cocn1 + water (O)", "type": "oxidation of the sulfur atom with hydrogen peroxide", "reaction_enthalpy_kj_per_mol": -205.6}
{"reaction": "CSc1nc(Br)co1 + chlorine (ClCl) = CSc1nc(Br)c(Cl)o1 + hydrogen chloride (Cl)", "type": "chlorination of the aromatic ring", "reaction_enthalpy_kj_per_mol": -103.6}